# Enthalpies of homolysis (calculated, isolated molecules, 298.15 K, some bonds left out, ±3 kJ/mol)

## COC(=O)c1cccc(C(=O)OCC(C)C)c1

bond,radicals formed,enthalpy of homolysis (kJ/mol)
C-H,COC(=O)c1[c]c(C(=O)OCC(C)C)ccc1 + hydrogen atom ([H]),479
C-H,COC(=O)c1cc[c]c(C(=O)OCC(C)C)c1 + hydrogen atom ([H]),477
C-H,COC(=O)c1[c]ccc(C(=O)OCC(C)C)c1 + hydrogen atom ([H]),476
C-H,COC(=O)c1c[c]cc(C(=O)OCC(C)C)c1 + hydrogen atom ([H]),474
C-C,CO[C]=O + CC(C)COC(=O)c1c[c]ccc1,451
C-C,COC(=O)c1c[c]ccc1 + CC(C)CO[C]=O,450
C-H,[CH2]C(C)COC(=O)c1cccc(C(=O)OC)c1 + hydrogen atom ([H]),427
C-O,methoxy radical (C[O]) + CC(C)COC(=O)c1cccc([C]=O)c1,422
C-O,COC(=O)c1cccc([C]=O)c1 + CC(C)C[O],422
C-H,[CH2]OC(=O)c1cccc(C(=O)OCC(C)C)c1 + hydrogen atom ([H]),415
C-H,COC(=O)c1cccc(C(=O)O[CH]C(C)C)c1 + hydrogen atom ([H]),412
C-H,COC(=O)c1cccc(C(=O)OC[C](C)C)c1 + hydrogen atom ([H]),407
C-O,COC(=O)c1cccc(C([O])=O)c1 + [CH2]C(C)C,380
C-C,C[CH]COC(=O)c1cccc(C(=O)OC)c1 + methyl radical ([CH3]),374
C-C,[CH2]OC(=O)c1cccc(C(=O)OC)c1 + isopropyl radical (C[CH]C),371
C-O,methyl radical ([CH3]) + CC(C)COC(=O)c1cccc(C([O])=O)c1,368

## COC(=O)c1cccc(C(=O)OCC(N)=O)c1

bond,radicals formed,enthalpy of homolysis (kJ/mol)
C-H,COC(=O)c1[c]c(C(=O)OCC(N)=O)ccc1 + hydrogen atom ([H]),475
C-H,COC(=O)c1[c]ccc(C(=O)OCC(N)=O)c1 + hydrogen atom ([H]),475
C-H,COC(=O)c1cc[c]c(C(=O)OCC(N)=O)c1 + hydrogen atom ([H]),473
N-H,COC(=O)c1cccc(C(=O)OCC([NH])=O)c1 + hydrogen atom ([H]),473
C-H,COC(=O)c1c[c]cc(C(=O)OCC(N)=O)c1 + hydrogen atom ([H]),472
C-C,COC(=O)c1c[c]ccc1 + NC(=O)CO[C]=O,451
C-C,CO[C]=O + NC(=O)COC(=O)c1c[c]ccc1,451
C-O,methoxy radical (C[O]) + NC(=O)COC(=O)c1cccc([C]=O)c1,422
C-N,COC(=O)c1cccc(C(=O)OC[C]=O)c1 + amino radical ([NH2]),418
C-H,[CH2]OC(=O)c1cccc(C(=O)OCC(N)=O)c1 + hydrogen atom ([H]),417
C-O,COC(=O)c1cccc([C]=O)c1 + NC(=O)C[O],411
C-H,COC(=O)c1cccc(C(=O)O[CH]C(N)=O)c1 + hydrogen atom ([H]),387
C-O,methyl radical ([CH3]) + NC(=O)COC(=O)c1cccc(C([O])=O)c1,369
C-C,[CH2]OC(=O)c1cccc(C(=O)OC)c1 + N[C]=O,357
C-O,COC(=O)c1cccc(C([O])=O)c1 + [CH2]C(N)=O,355

## COC(=O)c1cccc(C(=O)OCC2CC2)c1

bond,radicals formed,enthalpy of homolysis (kJ/mol)
C-H,COC(=O)c1[c]c(C(=O)OCC2CC2)ccc1 + hydrogen atom ([H]),480
C-H,COC(=O)c1cc[c]c(C(=O)OCC2CC2)c1 + hydrogen atom ([H]),477
C-H,COC(=O)c1[c]ccc(C(=O)OCC2CC2)c1 + hydrogen atom ([H]),476
C-H,COC(=O)c1c[c]cc(C(=O)OCC2CC2)c1 + hydrogen atom ([H]),474
C-H,COC(=O)c1cccc(C(=O)OCC2[CH]C2)c1 + hydrogen atom ([H]),456
C-C,CO[C]=O + O=C(OCC1CC1)c1c[c]ccc1,451
C-H,COC(=O)c1cccc(C(=O)OC[C]2CC2)c1 + hydrogen atom ([H]),449
C-C,COC(=O)c1c[c]ccc1 + O=[C]OCC1CC1,449
C-O,methoxy radical (C[O]) + O=[C]c1cccc(C(=O)OCC2CC2)c1,422
C-O,COC(=O)c1cccc([C]=O)c1 + [O]CC1CC1,421
C-H,[CH2]OC(=O)c1cccc(C(=O)OCC2CC2)c1 + hydrogen atom ([H]),415
C-C,[CH2]OC(=O)c1cccc(C(=O)OC)c1 + [CH]1CC1,413
C-H,COC(=O)c1cccc(C(=O)O[CH]C2CC2)c1 + hydrogen atom ([H]),404
C-O,methyl radical ([CH3]) + [O]C(=O)c1cccc(C(=O)OCC2CC2)c1,368
C-O,COC(=O)c1cccc(C([O])=O)c1 + [CH2]C1CC1,366

## COC(=O)c1cccc(C(=O)OCC=O)c1

bond,radicals formed,enthalpy of homolysis (kJ/mol)
C-H,COC(=O)c1[c]c(C(=O)OCC=O)ccc1 + hydrogen atom ([H]),480
C-H,COC(=O)c1cc[c]c(C(=O)OCC=O)c1 + hydrogen atom ([H]),477
C-H,COC(=O)c1[c]ccc(C(=O)OCC=O)c1 + hydrogen atom ([H]),477
C-H,COC(=O)c1c[c]cc(C(=O)OCC=O)c1 + hydrogen atom ([H]),474
C-C,COC(=O)c1c[c]ccc1 + O=[C]OCC=O,457
C-C,CO[C]=O + O=CCOC(=O)c1c[c]ccc1,451
C-O,methoxy radical (C[O]) + O=[C]c1cccc(C(=O)OCC=O)c1,423
C-O,COC(=O)c1cccc([C]=O)c1 + [O]CC=O,420
C-H,[CH2]OC(=O)c1cccc(C(=O)OCC=O)c1 + hydrogen atom ([H]),416
C-H,COC(=O)c1cccc(C(=O)OC[C]=O)c1 + hydrogen atom ([H]),374
C-H,COC(=O)c1cccc(C(=O)O[CH]C=O)c1 + hydrogen atom ([H]),369
C-O,methyl radical ([CH3]) + [O]C(=O)c1cccc(C(=O)OCC=O)c1,368
C-C,[CH2]OC(=O)c1cccc(C(=O)OC)c1 + formyl radical ([CH]=O),337
C-O,COC(=O)c1cccc(C([O])=O)c1 + [CH2]C=O,335

## COC(=O)c1cccc(C(=O)OCCl)c1

bond,radicals formed,enthalpy of homolysis (kJ/mol)
C-H,COC(=O)c1[c]c(C(=O)OCCl)ccc1 + hydrogen atom ([H]),485
C-H,COC(=O)c1[c]ccc(C(=O)OCCl)c1 + hydrogen atom ([H]),481
C-H,COC(=O)c1cc[c]c(C(=O)OCCl)c1 + hydrogen atom ([H]),477
C-H,COC(=O)c1c[c]cc(C(=O)OCCl)c1 + hydrogen atom ([H]),475
C-C,COC(=O)c1c[c]ccc1 + O=[C]OCCl,453
C-C,CO[C]=O + O=C(OCCl)c1c[c]ccc1,451
C-O,methoxy radical (C[O]) + O=[C]c1cccc(C(=O)OCCl)c1,423
C-H,COC(=O)c1cccc(C(=O)O[CH]Cl)c1 + hydrogen atom ([H]),411
C-O,COC(=O)c1cccc([C]=O)c1 + [O]CCl,405
C-O,methyl radical ([CH3]) + [O]C(=O)c1cccc(C(=O)OCCl)c1,371
C-O,COC(=O)c1cccc(C([O])=O)c1 + [CH2]Cl,361
C-Cl,[CH2]OC(=O)c1cccc(C(=O)OC)c1 + chlorine atom ([Cl]),343

## COC(=O)c1cccc(C(=O)OCF)c1

bond,radicals formed,enthalpy of homolysis (kJ/mol)
C-H,COC(=O)c1[c]c(C(=O)OCF)ccc1 + hydrogen atom ([H]),480
C-F,[CH2]OC(=O)c1cccc(C(=O)OC)c1 + fluorine atom ([F]),479
C-H,COC(=O)c1cc[c]c(C(=O)OCF)c1 + hydrogen atom ([H]),477
C-H,COC(=O)c1[c]ccc(C(=O)OCF)c1 + hydrogen atom ([H]),477
C-H,COC(=O)c1c[c]cc(C(=O)OCF)c1 + hydrogen atom ([H]),475
C-C,CO[C]=O + O=C(OCF)c1c[c]ccc1,451
C-C,COC(=O)c1c[c]ccc1 + O=[C]OCF,450
C-H,COC(=O)c1cccc(C(=O)O[CH]F)c1 + hydrogen atom ([H]),424
C-O,methoxy radical (C[O]) + O=[C]c1cccc(C(=O)OCF)c1,423
C-H,[CH2]OC(=O)c1cccc(C(=O)OCF)c1 + hydrogen atom ([H]),416
C-O,COC(=O)c1cccc([C]=O)c1 + [O]CF,397
C-O,COC(=O)c1cccc(C([O])=O)c1 + [CH2]F,393
C-O,methyl radical ([CH3]) + [O]C(=O)c1cccc(C(=O)OCF)c1,370

## COC(=O)c1cccc(C(=O)OCN(C)C)c1

bond,radicals formed,enthalpy of homolysis (kJ/mol)
C-H,COC(=O)c1[c]c(C(=O)OCN(C)C)ccc1 + hydrogen atom ([H]),480
C-H,COC(=O)c1cc[c]c(C(=O)OCN(C)C)c1 + hydrogen atom ([H]),478
C-H,COC(=O)c1[c]ccc(C(=O)OCN(C)C)c1 + hydrogen atom ([H]),476
C-H,COC(=O)c1c[c]cc(C(=O)OCN(C)C)c1 + hydrogen atom ([H]),474
C-C,CO[C]=O + CN(C)COC(=O)c1c[c]ccc1,451
C-C,COC(=O)c1c[c]ccc1 + CN(C)CO[C]=O,443
C-O,methoxy radical (C[O]) + CN(C)COC(=O)c1cccc([C]=O)c1,422
C-O,COC(=O)c1cccc([C]=O)c1 + CN(C)C[O],422
C-H,[CH2]OC(=O)c1cccc(C(=O)OCN(C)C)c1 + hydrogen atom ([H]),415
C-H,COC(=O)c1cccc(C(=O)O[CH]N(C)C)c1 + hydrogen atom ([H]),401
C-H,[CH2]N(C)COC(=O)c1cccc(C(=O)OC)c1 + hydrogen atom ([H]),393
C-O,methyl radical ([CH3]) + CN(C)COC(=O)c1cccc(C([O])=O)c1,368
C-O,COC(=O)c1cccc(C([O])=O)c1 + [CH2]N(C)C,361
C-N,[CH2]OC(=O)c1cccc(C(=O)OC)c1 + C[N]C,351
C-N,C[N]COC(=O)c1cccc(C(=O)OC)c1 + methyl radical ([CH3]),344

## COC(=O)c1cccc(C(=O)OCNC(C)=O)c1

bond,radicals formed,enthalpy of homolysis (kJ/mol)
C-H,COC(=O)c1[c]c(C(=O)OCNC(C)=O)ccc1 + hydrogen atom ([H]),481
C-H,COC(=O)c1cc[c]c(C(=O)OCNC(C)=O)c1 + hydrogen atom ([H]),478
C-H,COC(=O)c1[c]ccc(C(=O)OCNC(C)=O)c1 + hydrogen atom ([H]),478
C-H,COC(=O)c1c[c]cc(C(=O)OCNC(C)=O)c1 + hydrogen atom ([H]),474
N-H,COC(=O)c1cccc(C(=O)OC[N]C(C)=O)c1 + hydrogen atom ([H]),464
C-C,COC(=O)c1c[c]ccc1 + CC(=O)NCO[C]=O,454
C-C,CO[C]=O + CC(=O)NCOC(=O)c1c[c]ccc1,451
C-O,COC(=O)c1cccc([C]=O)c1 + CC(=O)NC[O],426
C-O,methoxy radical (C[O]) + CC(=O)NCOC(=O)c1cccc([C]=O)c1,423
C-H,[CH2]OC(=O)c1cccc(C(=O)OCNC(C)=O)c1 + hydrogen atom ([H]),416
C-H,COC(=O)c1cccc(C(=O)O[CH]NC(C)=O)c1 + hydrogen atom ([H]),415
C-N,[CH2]OC(=O)c1cccc(C(=O)OC)c1 + CC([NH])=O,415
C-N,COC(=O)c1cccc(C(=O)OC[NH])c1 + acetyl radical (C[C]=O),414
C-H,[CH2]C(=O)NCOC(=O)c1cccc(C(=O)OC)c1 + hydrogen atom ([H]),412
C-C,COC(=O)c1cccc(C(=O)OCN[C]=O)c1 + methyl radical ([CH3]),374
C-O,methyl radical ([CH3]) + CC(=O)NCOC(=O)c1cccc(C([O])=O)c1,369
C-O,COC(=O)c1cccc(C([O])=O)c1 + [CH2]NC(C)=O,365